Bonds broken and formed (calculated, gas phase, 298.15 K, bond dissociation enthalpies in kJ/mol, ±2 kJ/mol)

NCc1ccnnn1 + F (hydrogen fluoride) → NCF + c1cnnnc1; broken C-C in NCc1ccnnn1 391, F-H in F (hydrogen fluoride) 570; formed C-F in NCF 475, C-H in c1cnnnc1 449; ΔH 961 - 924 = 37 kJ/mol

CC(=O)NCS(=O)(=O)O + C (methane) → CNC(C)=O (N-methylacetamide) + CS(=O)(=O)O; broken N-C in CC(=O)NCS(=O)(=O)O 425, C-H in C (methane) 438; formed N-C in CNC(C)=O (N-methylacetamide) 394, C-H in CS(=O)(=O)O 438; ΔH 863 - 832 = 31 kJ/mol